**Heats of reaction, calculated (gas phase, 298.15 K, ±3 kJ/mol)**

| reaction | type | heat of reaction (kJ/mol) | Gibbs energy of reaction (kJ/mol) |
| --- | --- | --- | --- |
| O=C(O)C1CCN(Cc2ccccc2)C1 + chlorine, ClCl = O=C(O)C1CC(Cl)N(Cc2ccccc2)C1 + hydrogen chloride, Cl | chlorination of a saturated carbon | -156.5 | -156.3 |
| O=C(O)C1CCN(O)C1 = ON1CCCC1 + carbon dioxide, O=C=O | loss of carbon dioxide | -21.2 | -66.1 |
| O=C(O)C1CCN(c2ccccc2)C1 + chlorine, ClCl = O=C(O)C1(Cl)CCN(c2ccccc2)C1 + hydrogen chloride, Cl | chlorination of a saturated carbon | -115.4 | -111.8 |
| O=C(O)N1CCC(Br)C1 + chlorine, ClCl = O=C(O)N1CCC(Cl)(Br)C1 + hydrogen chloride, Cl | chlorination of a saturated carbon | -111.7 | -107.9 |
| O=C(O)N1CCC(CO)C1 = C=C1CCN(C(=O)O)C1 + water, O | loss of water | 34.8 | -11.6 |
| O=C(O)N1CCC(Cl)C1 + chlorine, ClCl = O=C(O)N1CC(Cl)CC1Cl + hydrogen chloride, Cl | chlorination of a saturated carbon | -129.3 | -127.9 |
| O=C(O)N1CCC(O)C1 = O=C(O)N1C=CCC1 + water, O | loss of water | 34.7 | -15.8 |
| O=C(O)N1CCC(S)C1 + methylamine, CN = CNC(=O)N1CCC(S)C1 + water, O | condensation of the acid with methylamine | -15.0 | -11.5 |